Conformers of CC(=O)Nc1ccc(Oc2ccc(C(N)=O)c3cnncc23)s1, calculated (gas phase, atoms numbered as in the SMILES, hydrogens last, ±0.1 kcal/mol):

conformer: shape | relative energy (kcal/mol)
- 1: C1-C2-N4-C5 -177°; C2-N4-C5-C6 180°; C7-C8-O9-C10 95°; C8-O9-C10-C11 -1°; C12-C13-C14-N15 36° | 0.00
- 2: C1-C2-N4-C5 180°; C2-N4-C5-C6 -178°; C7-C8-O9-C10 19°; C8-O9-C10-C11 -114°; C12-C13-C14-N15 -39° | 2.40
- 3: C1-C2-N4-C5 177°; C2-N4-C5-C6 177°; C7-C8-O9-C10 150°; C8-O9-C10-C11 114°; C12-C13-C14-N15 37° | 2.66
- 4: C1-C2-N4-C5 -178°; C2-N4-C5-C6 178°; C7-C8-O9-C10 -18°; C8-O9-C10-C11 110°; C12-C13-C14-N15 140° | 3.11
- 5: C1-C2-N4-C5 179°; C2-N4-C5-C6 -178°; C7-C8-O9-C10 19°; C8-O9-C10-C11 -113°; C12-C13-C14-N15 141° | 3.36